Acidities, calculated (isolated molecules, 298.15 K, from a machine-learned potential, ±0.02 eV)

C=CCC(=NO)c1ccc(F)cc1

{"ion_formed": "C=CCC(=N[O-])c1ccc(F)cc1", "atom": "O", "deprotonation_enthalpy_ev": 15.128}

CC(=O)Nc1cccc2ccc(C(=O)O)cc12

{"ion_formed": "CC(=O)Nc1cccc2ccc(C(=O)[O-])cc12", "atom": "O", "deprotonation_enthalpy_ev": 14.437}
{"ion_formed": "CC(=O)[N-]c1cccc2ccc(C(=O)O)cc12", "atom": "N", "deprotonation_enthalpy_ev": 14.682}
{"ion_formed": "[CH2-]C(=O)Nc1cccc2ccc(C(=O)O)cc12", "atom": "C", "deprotonation_enthalpy_ev": 15.645}

CC(=O)COc1cccc(C(N)=O)c1

{"ion_formed": "[CH2-]C(=O)COc1cccc(C(N)=O)c1", "atom": "C", "deprotonation_enthalpy_ev": 15.084}
{"ion_formed": "CC(=O)COc1cccc(C([NH-])=O)c1", "atom": "N", "deprotonation_enthalpy_ev": 15.177}
{"ion_formed": "CC(=O)[CH-]Oc1cccc(C(N)=O)c1", "atom": "C", "deprotonation_enthalpy_ev": 15.269}

Nc1nc(Cc2ccccc2)cs1

{"ion_formed": "[NH-]c1nc(Cc2ccccc2)cs1", "atom": "N", "deprotonation_enthalpy_ev": 15.220}

CC(=O)c1c(O)cnnc1C=Cc1ccc(Nc2ncsn2)cc1

{"ion_formed": "CC(=O)c1c([O-])cnnc1C=Cc1ccc(Nc2ncsn2)cc1", "atom": "O", "deprotonation_enthalpy_ev": 14.150}
{"ion_formed": "CC(=O)c1c(O)cnnc1C=Cc1ccc([N-]c2ncsn2)cc1", "atom": "N", "deprotonation_enthalpy_ev": 14.529}

COP(C)(=O)OCc1ccc(N)cc1

{"ion_formed": "COP(C)(=O)OCc1ccc([NH-])cc1", "atom": "N", "deprotonation_enthalpy_ev": 15.505}

O=C(Cc1cccs1)SCC1CO1

{"ion_formed": "O=C([CH-]c1cccs1)SCC1CO1", "atom": "C", "deprotonation_enthalpy_ev": 14.728}

CC(=O)C=NCN(C)C

{"ion_formed": "[CH2-]C(=O)C=NCN(C)C", "atom": "C", "deprotonation_enthalpy_ev": 15.529}

CC(=O)c1cnns1

{"ion_formed": "[CH2-]C(=O)c1cnns1", "atom": "C", "deprotonation_enthalpy_ev": 15.066}

C=C(C)CC(=O)N=CCC

{"ion_formed": "C=C(C)[CH-]C(=O)N=CCC", "atom": "C", "deprotonation_enthalpy_ev": 15.222}